Conformers (computed, isolated molecules, atoms numbered as in the SMILES, hydrogens last, machine-learned potential, ±0.004 eV)

COC(=O)[C@@H](C=O)/C=C\[Si](C)(C)C

| conformer | shape | energy above the lowest (eV) |
| --- | --- | --- |
| 1 | C1-O2-C3-O4 -1°; O2-C3-C5-C6 130°; C3-C5-C6-O7 -130°; C3-C5-C8-C9 128°; C8-C9-Si10-C11 -62° | 0.000 |
| 2 | C1-O2-C3-O4 3°; O2-C3-C5-C6 87°; C3-C5-C6-O7 0°; C3-C5-C8-C9 137°; C8-C9-Si10-C11 59° | 0.025 |
| 3 | C1-O2-C3-O4 1°; O2-C3-C5-C6 -51°; C3-C5-C6-O7 -119°; C3-C5-C8-C9 120°; C8-C9-Si10-C11 61° | 0.029 |
| 4 | C1-O2-C3-O4 -2°; O2-C3-C5-C6 147°; C3-C5-C6-O7 137°; C3-C5-C8-C9 118°; C8-C9-Si10-C11 57° | 0.069 |

COC(=O)[C@@H](C=O)/C=C/c1ccc(C#N)cc1

| conformer | shape | energy above the lowest (eV) |
| --- | --- | --- |
| 1 | C1-O2-C3-O4 4°; O2-C3-C5-C6 84°; C3-C5-C6-O7 4°; C3-C5-C8-C9 141°; C8-C9-C10-C11 169° | 0.000 |
| 2 | C1-O2-C3-O4 0°; O2-C3-C5-C6 115°; C3-C5-C6-O7 -128°; C3-C5-C8-C9 136°; C8-C9-C10-C11 174° | 0.008 |
| 3 | C1-O2-C3-O4 0°; O2-C3-C5-C6 -111°; C3-C5-C6-O7 129°; C3-C5-C8-C9 114°; C8-C9-C10-C11 163° | 0.027 |
| 4 | C1-O2-C3-O4 -1°; O2-C3-C5-C6 49°; C3-C5-C6-O7 -136°; C3-C5-C8-C9 -164°; C8-C9-C10-C11 174° | 0.035 |

COC(=O)[C@@H](C=O)/C=C\c1ccc(C#N)cc1

| conformer | shape | energy above the lowest (eV) |
| --- | --- | --- |
| 1 | C1-O2-C3-O4 -1°; O2-C3-C5-C6 120°; C3-C5-C6-O7 -136°; C3-C5-C8-C9 139°; C8-C9-C10-C11 39° | 0.000 |
| 2 | C1-O2-C3-O4 0°; O2-C3-C5-C6 67°; C3-C5-C6-O7 143°; C3-C5-C8-C9 136°; C8-C9-C10-C11 48° | 0.048 |
| 3 | C1-O2-C3-O4 0°; O2-C3-C5-C6 57°; C3-C5-C6-O7 123°; C3-C5-C8-C9 100°; C8-C9-C10-C11 134° | 0.063 |
| 4 | C1-O2-C3-O4 0°; O2-C3-C5-C6 43°; C3-C5-C6-O7 121°; C3-C5-C8-C9 101°; C8-C9-C10-C11 -48° | 0.063 |

COC(=O)[C@@H](C=O)/C=C/c1ccccc1

| conformer | shape | energy above the lowest (eV) |
| --- | --- | --- |
| 1 | C1-O2-C3-O4 3°; O2-C3-C5-C6 84°; C3-C5-C6-O7 3°; C3-C5-C8-C9 142°; C8-C9-C10-C11 171° | 0.000 |
| 2 | C1-O2-C3-O4 -1°; O2-C3-C5-C6 120°; C3-C5-C6-O7 -127°; C3-C5-C8-C9 132°; C8-C9-C10-C11 13° | 0.009 |
| 3 | C1-O2-C3-O4 -1°; O2-C3-C5-C6 140°; C3-C5-C6-O7 -135°; C3-C5-C8-C9 -31°; C8-C9-C10-C11 -12° | 0.019 |
| 4 | C1-O2-C3-O4 -3°; O2-C3-C5-C6 148°; C3-C5-C6-O7 135°; C3-C5-C8-C9 108°; C8-C9-C10-C11 13° | 0.052 |

COC(=O)[C@@H](C=O)/C=C\c1ccccc1

| conformer | shape | energy above the lowest (eV) |
| --- | --- | --- |
| 1 | C1-O2-C3-O4 -1°; O2-C3-C5-C6 125°; C3-C5-C6-O7 -134°; C3-C5-C8-C9 137°; C8-C9-C10-C11 39° | 0.000 |
| 2 | C1-O2-C3-O4 1°; O2-C3-C5-C6 -56°; C3-C5-C6-O7 -125°; C3-C5-C8-C9 136°; C8-C9-C10-C11 37° | 0.046 |
| 3 | C1-O2-C3-O4 4°; O2-C3-C5-C6 83°; C3-C5-C6-O7 3°; C3-C5-C8-C9 150°; C8-C9-C10-C11 124° | 0.059 |
| 4 | C1-O2-C3-O4 0°; O2-C3-C5-C6 53°; C3-C5-C6-O7 122°; C3-C5-C8-C9 101°; C8-C9-C10-C11 135° | 0.061 |

COC(=O)/C=C\[C@@H](C=O)C(C)C

| conformer | shape | energy above the lowest (eV) |
| --- | --- | --- |
| 1 | C1-O2-C3-O4 0°; O2-C3-C5-C6 -178°; C5-C6-C7-C8 137°; C6-C7-C8-O9 3°; C6-C7-C10-C11 70° | 0.000 |
| 2 | C1-O2-C3-O4 0°; O2-C3-C5-C6 169°; C5-C6-C7-C8 87°; C6-C7-C8-O9 105°; C6-C7-C10-C11 56° | 0.006 |
| 3 | C1-O2-C3-O4 0°; O2-C3-C5-C6 -175°; C5-C6-C7-C8 154°; C6-C7-C8-O9 13°; C6-C7-C10-C11 171° | 0.025 |
| 4 | C1-O2-C3-O4 -1°; O2-C3-C5-C6 -168°; C5-C6-C7-C8 131°; C6-C7-C8-O9 -124°; C6-C7-C10-C11 60° | 0.057 |